## Acidities of CC(=O)CN1C(=O)CC(=O)NC1=O (computed, gas phase, 298.15 K, from a machine-learned potential, ±0.02 eV)

ion formed,atom,deprotonation enthalpy (eV)
CC(=O)Cn1c(=O)[cH-]c(=O)[nH]c1=O,C,13.944
CC(=O)CN1C(=O)CC(=O)[N-]C1=O,N,14.351
CC(=O)[CH-]N1C(=O)CC(=O)NC1=O,C,15.241
[CH2-]C(=O)CN1C(=O)CC(=O)NC1=O,C,15.341